Distorted molecules, computed positions (pm) and forces (nN, ±0.014). Atoms in the order of the SMILES, hydrogens last

O=P(O)(O)OCC(O)O:

Energy above the relaxed shape: 268 zJ

atom	x (pm)	y (pm)	z (pm)	Fx (nN)	Fy (nN)	Fz (nN)
O1	102.4	-138.1	-116.8	-1.380	0.586	-0.216
P2	-39.6	-121.4	-83.3	-6.063	-2.995	4.659
O3	-150.1	-204.7	-171.1	4.421	1.076	-0.420
O4	-90.2	-181.9	69.9	5.645	4.759	-1.995
O5	-104.8	27.4	-85.9	1.008	-6.635	-4.605
C6	-80.9	121.2	3.7	3.159	2.617	9.200
C7	71.2	136.0	60.9	-6.949	-7.802	-0.495
O8	76.2	28.2	165.4	3.478	1.749	-0.430
O9	160.5	113.7	-31.5	4.681	4.906	-0.502
H10	-95.8	-255.8	-236.6	-1.480	0.850	1.107
H11	-23.0	-130.0	134.1	-3.158	-2.263	-2.639
H12	-144.0	111.4	97.9	0.765	-0.046	-1.876
H13	-96.9	214.1	-37.5	-1.227	3.236	-1.834
H14	80.8	228.2	102.0	0.784	4.204	2.280
H15	175.0	20.8	183.6	-2.986	-0.099	-0.287
H16	151.7	34.7	-77.6	-0.699	-4.142	-1.947

C=C[C@@H](C=O)/C=C\C#N:

Energy above the relaxed shape: 36 zJ

atom	x (pm)	y (pm)	z (pm)	Fx (nN)	Fy (nN)	Fz (nN)
C1	130.4	137.9	127.9	0.293	-0.137	0.278
C2	22.3	62.1	121.0	-0.697	-0.363	-0.260
C3	6.1	-50.0	21.5	-1.202	-0.811	-0.056
C4	-2.7	-180.6	103.1	-2.763	-0.712	-0.467
O5	-107.3	-244.6	113.1	2.698	1.300	-0.008
C6	-119.2	-29.5	-65.6	0.884	-1.679	4.020
C7	-117.0	23.2	-184.7	2.360	1.684	-3.657
C8	11.1	63.5	-246.6	3.037	1.492	-1.167
N9	115.6	100.4	-291.0	-4.989	-1.883	2.044
H10	214.9	123.2	64.4	0.518	-0.270	-0.824
H11	142.2	214.3	200.9	-0.248	0.772	0.733
H12	-61.9	76.9	188.0	0.153	0.119	-0.020
H13	95.7	-56.8	-39.9	0.095	0.175	-0.183
H14	89.7	-212.0	155.7	-0.365	0.179	-0.234
H15	-214.2	-60.1	-22.1	0.380	0.134	-0.061
H16	-205.6	40.0	-243.3	-0.150	-0.001	-0.142

CC(=O)/C=C\OCC(C)C:

Energy above the relaxed shape: 196 zJ

atom	x (pm)	y (pm)	z (pm)	Fx (nN)	Fy (nN)	Fz (nN)
C1	-209.8	-154.0	-180.0	0.045	-2.097	-1.740
C2	-310.8	-95.6	-89.6	-2.582	0.089	3.996
O3	-426.0	-139.7	-70.8	2.599	0.533	-1.763
C4	-269.7	11.6	4.7	8.955	2.193	-2.594
C5	-141.4	78.4	16.0	-6.872	-5.238	-2.240
O6	-36.3	47.3	-62.1	-2.809	0.395	0.786
C7	78.8	110.5	-20.6	2.711	4.949	-3.556
C8	148.7	39.6	84.5	-0.682	0.467	6.604
C9	171.1	-102.2	56.5	3.686	-2.015	-3.587
C10	280.2	112.0	127.5	-3.274	1.802	-1.785
H11	-176.2	-86.3	-254.7	0.529	1.854	-0.567
H12	-118.5	-184.9	-127.3	-0.760	-0.073	0.014
H13	-251.6	-234.7	-242.8	0.062	-0.009	1.335
H14	-335.8	50.7	71.7	-3.300	0.995	2.347
H15	-131.9	155.7	88.6	0.574	0.795	0.674
H16	140.2	109.7	-112.9	0.108	0.266	0.684
H17	65.7	224.0	4.4	-0.286	-3.097	-0.457
H18	75.1	36.8	174.9	1.884	0.708	-1.653
H19	222.3	-153.2	135.0	0.470	-0.334	1.213
H20	88.2	-161.1	29.5	-2.375	-0.602	-0.046
H21	237.9	-115.6	-33.7	-0.562	0.505	1.179
H22	352.1	103.3	45.2	-0.101	0.643	0.363
H23	320.2	68.6	214.3	0.886	-1.179	1.722
H24	252.5	218.3	154.3	1.098	-1.550	-0.929

COc1ccc(C[C@@H](C=O)[S@](C)=O)cc1:

Energy above the relaxed shape: 1155 zJ

atom	x (pm)	y (pm)	z (pm)	Fx (nN)	Fy (nN)	Fz (nN)
C1	318.3	250.5	-312.6	-1.199	-1.518	-4.464
O2	286.1	258.4	-182.1	5.597	9.300	2.029
C3	223.8	180.1	-110.6	-7.965	-15.182	0.845
C4	201.2	175.8	29.5	19.757	23.857	-12.465
C5	126.4	111.5	93.3	-17.513	-18.368	13.821
C6	64.7	-5.2	27.3	-1.424	1.083	6.378
C7	-22.0	-100.1	114.4	-4.296	-3.362	-3.729
C8	-185.1	-58.9	129.4	7.459	9.334	-3.525
C9	-266.8	-66.6	-1.9	19.803	-15.194	-0.598
O10	-222.6	-151.2	-86.9	-3.757	5.180	3.143
S11	-253.2	-121.8	268.2	-5.803	-0.006	2.670
C12	-265.8	-282.1	202.0	-1.240	-4.665	9.099
O13	-399.7	-73.3	271.6	3.378	-0.688	0.137
C14	88.0	-18.7	-106.1	-9.864	-10.471	3.630
C15	161.9	59.1	-172.9	7.681	12.286	4.001
H16	222.8	264.1	-372.0	1.751	-0.938	0.320
H17	383.0	333.6	-340.0	0.042	-0.107	0.565
H18	371.3	154.4	-334.2	-0.980	1.012	-0.167
H19	252.9	274.3	72.9	-1.586	-3.259	-0.493
H20	103.0	125.7	204.6	0.881	-0.216	-2.827
H21	8.1	-120.8	217.8	0.766	0.550	-0.626
H22	-37.9	-203.2	58.5	1.520	3.027	1.760
H23	-162.6	61.7	158.6	-2.015	-4.371	-1.325
H24	-342.1	-17.3	1.4	-15.413	9.532	-1.340
H25	-170.7	-331.0	200.7	1.014	-0.315	-0.907
H26	-326.3	-290.3	120.1	-1.952	-0.033	-3.609
H27	-323.8	-343.0	294.0	2.100	2.416	-3.835
H28	22.2	-97.2	-163.4	2.512	1.917	1.935
H29	162.0	49.3	-267.8	0.744	-0.803	-10.422

C=C[C@@H](S/C=C/C(F)F)B(O)O:

Energy above the relaxed shape: 17 zJ

atom	x (pm)	y (pm)	z (pm)	Fx (nN)	Fy (nN)	Fz (nN)
C1	29.9	-60.8	202.6	0.695	1.069	0.311
C2	-91.2	-45.9	149.2	0.781	-0.630	0.186
C3	-128.4	-70.0	6.9	0.242	0.038	-0.073
S4	8.6	-67.6	-110.7	0.604	0.063	-0.128
C5	64.6	97.3	-89.9	0.036	-0.148	-0.032
C6	183.6	140.9	-132.1	-0.599	0.060	0.694
C7	225.6	283.7	-117.8	1.549	-0.851	-1.948
F8	344.0	290.4	-48.8	-0.367	-0.025	0.249
F9	134.9	356.4	-54.3	-1.015	0.849	1.137
B10	-197.7	-212.1	-9.4	-0.121	-0.957	0.401
O11	-304.0	-223.0	-92.2	0.417	1.367	-0.108
O12	-153.9	-322.6	59.5	0.933	1.256	0.434
H13	117.7	-75.6	140.2	-0.234	-0.281	0.244
H14	45.6	-37.9	308.0	-0.045	-0.467	-0.454
H15	-172.3	-23.4	215.6	-0.722	0.228	0.256
H16	-194.9	8.0	-26.0	-0.836	0.308	-0.215
H17	-5.5	163.9	-41.7	-0.081	0.157	-0.025
H18	254.8	72.3	-174.0	0.444	-0.054	-0.357
H19	245.9	332.0	-214.5	-0.166	-0.235	0.296
H20	-339.5	-310.3	-97.6	-0.421	-1.316	0.002
H21	-80.0	-298.8	119.4	-1.092	-0.431	-0.866

CS(=O)(=O)[C@@H](O)[C@@H](O)COc1ccccc1:

Energy above the relaxed shape: 1261 zJ

atom	x (pm)	y (pm)	z (pm)	Fx (nN)	Fy (nN)	Fz (nN)
C1	-338.3	-74.0	225.2	1.874	1.217	-3.440
S2	-239.7	-72.8	65.3	13.982	17.714	22.089
O3	-192.5	72.3	58.0	-1.832	-5.972	-1.495
O4	-312.2	-134.2	-23.2	-12.382	-10.315	-16.710
C5	-92.8	-180.4	125.1	6.318	19.263	-12.244
O6	-130.7	-280.1	171.9	-5.663	-13.682	16.263
C7	-9.6	-199.0	0.3	-1.518	-12.184	2.477
O8	-92.7	-293.0	-74.9	2.370	-1.572	-0.127
C9	30.2	-92.1	-79.5	0.048	-10.434	-14.754
O10	97.0	-25.7	-6.6	16.091	17.807	14.792
C11	155.3	95.8	-47.7	1.774	3.831	-7.079
C12	156.1	142.1	-194.5	-5.812	-9.520	8.204
C13	203.5	258.8	-229.9	2.991	5.659	-7.011
C14	273.9	341.9	-146.8	3.361	2.592	4.637
C15	294.3	301.4	-4.4	-2.315	1.152	-10.114
C16	237.1	184.1	27.1	-1.578	-7.577	7.753
H17	-351.7	-179.2	236.1	-1.026	-0.783	1.248
H18	-285.8	-20.0	304.4	-0.100	-0.688	-0.444
H19	-423.6	-17.2	188.9	-0.615	-0.435	0.646
H20	-30.7	-121.8	185.2	0.410	2.433	2.571
H21	-152.7	-347.0	118.7	-1.850	-6.159	-5.924
H22	85.3	-267.8	46.0	-3.575	2.916	-2.674
H23	-172.1	-253.8	-110.3	-0.217	0.944	-0.051
H24	104.1	-132.2	-170.1	-3.583	0.553	1.911
H25	-45.4	-38.3	-113.8	-6.368	3.025	-4.063
H26	92.8	73.6	-249.8	0.650	0.808	-1.515
H27	205.7	288.4	-344.1	-0.621	-1.057	3.836
H28	327.5	435.6	-187.5	-1.819	-2.608	1.219
H29	360.4	352.7	55.2	1.764	1.618	2.281
H30	260.9	141.0	131.8	-0.762	1.453	-2.280

CC(C)NC(=O)NOC(F)(F)F:

Energy above the relaxed shape: 188 zJ

atom	x (pm)	y (pm)	z (pm)	Fx (nN)	Fy (nN)	Fz (nN)
C1	-143.1	131.8	-138.0	-4.916	-2.517	-4.217
C2	-73.8	147.2	-11.3	3.804	0.547	2.467
C3	-165.2	162.4	107.8	-1.332	-7.412	-1.659
N4	20.3	34.3	11.4	-7.693	-3.819	6.113
C5	131.9	18.3	-47.3	4.531	2.126	-3.704
O6	176.4	108.7	-117.5	1.468	-1.182	-0.588
N7	206.3	-105.1	-34.9	-1.087	1.366	1.244
O8	174.8	-166.4	93.3	-1.664	-1.642	-1.391
C9	127.4	-298.7	65.9	2.294	4.625	-3.335
F10	102.4	-350.4	178.8	-0.998	-1.680	2.460
F11	226.0	-359.5	3.2	-0.235	-1.560	-0.117
F12	19.2	-301.4	-14.8	1.097	0.213	1.403
H13	-213.8	34.5	-136.8	2.264	3.413	0.144
H14	-78.2	118.1	-226.3	-0.007	0.187	1.076
H15	-209.2	220.1	-162.4	0.983	-1.445	0.704
H16	-7.1	235.1	-14.4	-0.495	-0.333	-0.218
H17	-118.5	176.7	198.8	1.947	0.366	2.718
H18	-230.4	237.4	91.5	-3.283	4.401	-0.964
H19	-236.4	68.8	118.2	2.366	2.362	-0.302
H20	-14.3	-45.1	72.9	0.922	2.537	-1.909
H21	302.9	-73.6	-28.0	0.034	-0.552	0.073

CCC[C@@H](O)[C@@H](O)C#N:

Energy above the relaxed shape: 56 zJ

atom	x (pm)	y (pm)	z (pm)	Fx (nN)	Fy (nN)	Fz (nN)
C1	-67.2	273.5	-78.1	-0.091	-0.071	-0.156
C2	-61.3	159.2	22.2	-4.055	-2.999	-7.873
C3	15.7	39.5	-32.1	-0.057	-0.014	-0.188
C4	27.2	-73.7	68.1	-0.015	-0.011	-0.023
O5	-98.3	-133.0	98.9	-0.029	0.010	0.029
C6	112.8	-189.8	18.5	0.027	-0.011	0.006
O7	118.1	-293.2	113.3	-0.023	-0.005	0.014
C8	63.2	-239.4	-112.0	0.005	0.035	0.046
N9	25.1	-276.5	-214.6	-0.013	-0.027	-0.047
H10	33.1	307.9	-103.4	0.000	0.003	0.007
H11	-115.6	241.5	-170.3	0.015	0.046	-0.004
H12	-122.9	358.2	-38.4	0.004	0.009	0.001
H13	-163.2	128.8	47.4	-0.086	-0.047	-0.147
H14	-20.1	189.5	103.8	4.261	3.131	8.319
H15	116.7	71.5	-60.0	-0.015	-0.003	0.012
H16	-32.5	2.0	-122.6	0.033	-0.026	0.001
H17	74.9	-38.0	159.9	0.014	-0.001	0.031
H18	-153.3	-68.3	143.5	0.005	-0.022	-0.017
H19	214.9	-154.9	3.6	-0.004	-0.001	0.000
H20	27.2	-308.5	141.5	0.023	0.005	-0.011